Enthalpies of isomers (computed, gas phase, 298.15 K)

C7H13NO (±0.19 kcal/mol)

| isomer | ΔH relative to the lowest isomer listed (kcal/mol) |
| --- | --- |
| CC(=O)/C=C\CN(C)C | 1.9 |
| CC(=O)/C=C/CN(C)C | 0.0 |

C6H13NO2 (±0.4 kcal/mol)

| isomer | ΔH relative to the lowest isomer listed (kcal/mol) |
| --- | --- |
| COC/C=C/[C@H](O)CN | 5.9 |
| COC/C=C(\O)CCN | 0.0 |